## Bond lengths and angles of O=C(C[C@]12CC[C@@H](C[C@H]3NCCS3)N[C@H]1OCN2)c1ccnnc1 (computed, isolated molecules, atoms numbered as in the SMILES, hydrogens last)

{"bond": "O1=C2", "length_angstrom": 1.214}
{"bond": "C2-C3", "length_angstrom": 1.509}
{"bond": "C3-C4", "length_angstrom": 1.531}
{"bond": "C4-C5", "length_angstrom": 1.531}
{"bond": "C5-C6", "length_angstrom": 1.524}
{"bond": "C6-C7", "length_angstrom": 1.524}
{"bond": "C7-C8", "length_angstrom": 1.539}
{"bond": "C8-C9", "length_angstrom": 1.514}
{"bond": "C9-N10", "length_angstrom": 1.445}
{"bond": "N10-C11", "length_angstrom": 1.457}
{"bond": "C11-C12", "length_angstrom": 1.536}
{"bond": "C12-S13", "length_angstrom": 1.817}
{"bond": "C7-N14", "length_angstrom": 1.460}
{"bond": "N14-C15", "length_angstrom": 1.417}
{"bond": "C15-O16", "length_angstrom": 1.445}
{"bond": "O16-C17", "length_angstrom": 1.430}
{"bond": "C17-N18", "length_angstrom": 1.456}
{"bond": "C2-C19", "length_angstrom": 1.500}
{"bond": "C19:C20", "length_angstrom": 1.382}
{"bond": "C20:C21", "length_angstrom": 1.389}
{"bond": "C21:N22", "length_angstrom": 1.334}
{"bond": "N22:N23", "length_angstrom": 1.329}
{"bond": "N23:C24", "length_angstrom": 1.332}
{"bond": "C15-C4", "length_angstrom": 1.535}
{"bond": "C24:C19", "length_angstrom": 1.396}
{"bond": "N18-C4", "length_angstrom": 1.469}
{"bond": "S13-C9", "length_angstrom": 1.861}
{"bond": "C3-H25", "length_angstrom": 1.088}
{"bond": "C3-H26", "length_angstrom": 1.090}
{"bond": "C5-H27", "length_angstrom": 1.089}
{"bond": "C5-H28", "length_angstrom": 1.090}
{"bond": "C6-H29", "length_angstrom": 1.091}
{"bond": "C6-H30", "length_angstrom": 1.091}
{"bond": "C7-H31", "length_angstrom": 1.091}
{"bond": "C8-H32", "length_angstrom": 1.094}
{"bond": "C8-H33", "length_angstrom": 1.090}
{"bond": "C9-H34", "length_angstrom": 1.088}
{"bond": "N10-H35", "length_angstrom": 1.016}
{"bond": "C11-H36", "length_angstrom": 1.089}
{"bond": "C11-H37", "length_angstrom": 1.090}
{"bond": "C12-H38", "length_angstrom": 1.089}
{"bond": "C12-H39", "length_angstrom": 1.087}
{"bond": "N14-H40", "length_angstrom": 1.010}
{"bond": "C15-H41", "length_angstrom": 1.096}
{"bond": "C17-H42", "length_angstrom": 1.089}
{"bond": "C17-H43", "length_angstrom": 1.090}
{"bond": "N18-H44", "length_angstrom": 1.014}
{"bond": "C20-H45", "length_angstrom": 1.080}
{"bond": "C21-H46", "length_angstrom": 1.081}
{"bond": "C24-H47", "length_angstrom": 1.081}

{"angle": "O1-C2-C3", "value_degrees": 121.1}
{"angle": "O1-C2-C19", "value_degrees": 119.0}
{"angle": "C3-C2-C19", "value_degrees": 119.9}
{"angle": "C2-C3-C4", "value_degrees": 111.8}
{"angle": "C3-C4-C5", "value_degrees": 112.7}
{"angle": "C3-C4-C15", "value_degrees": 110.8}
{"angle": "C3-C4-N18", "value_degrees": 111.5}
{"angle": "C5-C4-C15", "value_degrees": 110.3}
{"angle": "C5-C4-N18", "value_degrees": 108.9}
{"angle": "C15-C4-N18", "value_degrees": 102.2}
{"angle": "C4-C5-C6", "value_degrees": 112.7}
{"angle": "C5-C6-C7", "value_degrees": 111.7}
{"angle": "C6-C7-C8", "value_degrees": 111.8}
{"angle": "C6-C7-N14", "value_degrees": 108.1}